Electron affinities of radicals (calculated, isolated molecules, 298.15 K, ±2 kJ/mol)

| radical | anion | electron affinity (kJ/mol) |
| --- | --- | --- |
| COC(=O)[CH]N=[N+]=[N-] | COC(=O)[CH-]N=[N+]=[N-] | 161 |
| O=C(O)[CH]OC(=O)c1cccc(CO)c1 | O=C(O)[CH-]OC(=O)c1cccc(CO)c1 | 203 |
| [O]Cc1cccc(C(=O)OCC(=O)O)c1 | O=C(O)COC(=O)c1cccc(C[O-])c1 | 246 |
| O=S(=O)([CH]C(F)(F)F)NCCl | O=S(=O)([CH-]C(F)(F)F)NCCl | 314 |
| COc1cccc(SC)c1C([O])=O | COc1cccc(SC)c1C(=O)[O-] | 360 |
| [O]C(=O)COC(=O)c1cccc(CO)c1 | O=C([O-])COC(=O)c1cccc(CO)c1 | 379 |